# Calculated bonds broken and formed (isolated molecules, 298.15 K, bond dissociation enthalpies in kJ/mol, machine-learned potential, ±2 kJ/mol)

CCOCc1nsc([N+](=O)[O-])n1 + N -> Nc1nsc([N+](=O)[O-])n1 + CCOC; broken C-C in CCOCc1nsc([N+](=O)[O-])n1 429, N-H in N 449; formed C-N in Nc1nsc([N+](=O)[O-])n1 476, C-H in CCOC 402; ΔH 878 - 878 = 0 kJ/mol